Conformers, computed (gas phase, atoms numbered as in the SMILES, hydrogens last, ±0.004 eV)

C[C@@H]1SC[C@H]2[C@@H](F)C[C@H](C=O)C[C@@]12NCC=O:

conformer: shape | relative energy (eV)
- 1: C8-C9-C10-O11 -6°; C12-C13-N14-C15 -61°; C13-N14-C15-C16 -141°; N14-C15-C16-O17 10°; C4 on C5 equatorial; F7 on C6 axial; C10 on C9 equatorial; N14 on C13 equatorial; C2 on C13 axial; hydrogen bond N14-H···O17 2.21 Å | 0.000
- 2: C8-C9-C10-O11 -119°; C12-C13-N14-C15 -63°; C13-N14-C15-C16 -126°; N14-C15-C16-O17 9°; C4 on C5 equatorial; F7 on C6 axial; C10 on C9 equatorial; N14 on C13 equatorial; C2 on C13 axial; hydrogen bond N14-H···O17 2.22 Å | 0.007
- 3: C8-C9-C10-O11 -1°; C12-C13-N14-C15 -60°; C13-N14-C15-C16 94°; N14-C15-C16-O17 -148°; C4 on C5 equatorial; F7 on C6 axial; C10 on C9 equatorial; N14 on C13 equatorial; C2 on C13 axial | 0.035
- 4: C8-C9-C10-O11 -4°; C12-C13-N14-C15 -76°; C13-N14-C15-C16 162°; N14-C15-C16-O17 137°; C4 on C5 equatorial; F7 on C6 axial; C10 on C9 equatorial; N14 on C13 equatorial; C2 on C13 axial | 0.040
- 5: C8-C9-C10-O11 -121°; C12-C13-N14-C15 -75°; C13-N14-C15-C16 162°; N14-C15-C16-O17 138°; C4 on C5 equatorial; F7 on C6 axial; C10 on C9 equatorial; N14 on C13 equatorial; C2 on C13 axial | 0.049

C[C@@H]1SC[C@H]2CCCC[C@H]21:

- 1: C4 on C5 equatorial; C2 on C10 axial | 0.000
- 2: C4 on C5 axial; C2 on C10 equatorial | 0.012
- 3: differs in other angles | 0.248

C[C@@H]1SC[C@H]2CCCC[C@@H]2[C@@H]1C(F)(F)F:

- 1: C10-C11-C12-F13 -167°; C1 on C2 equatorial; C6 on C5 equatorial; C9 on C10 equatorial; C12 on C11 axial; C4 on C5 equatorial; C11 on C10 equatorial | 0.000
- 2: C10-C11-C12-F13 50° | 0.137
- 3: C10-C11-C12-F13 161° | 0.233
- 4: C10-C11-C12-F13 49° | 0.268

C[C@@H]1SCC[C@@H](C(F)(F)F)[C@@]1(F)S(N)(=O)=O:

- 1: C5-C6-C7-F8 79°; C6-C11-S13-N14 -38°; C11-S13-N14-H26 -122°; C1 on C2 equatorial; C7 on C6 axial; F12 on C11 axial; S13 on C11 equatorial | 0.000
- 2: C5-C6-C7-F8 177°; C6-C11-S13-N14 -72°; C11-S13-N14-H26 70° | 0.025
- 3: C5-C6-C7-F8 -166°; C6-C11-S13-N14 -153°; C11-S13-N14-H26 107°; C1 on C2 equatorial; C7 on C6 axial; F12 on C11 axial; S13 on C11 equatorial | 0.036
- 4: C5-C6-C7-F8 55°; C6-C11-S13-N14 43°; C11-S13-N14-H26 101°; C1 on C2 axial; C7 on C6 equatorial; F12 on C11 equatorial; S13 on C11 axial | 0.068
- 5: C5-C6-C7-F8 56°; C6-C11-S13-N14 -70°; C11-S13-N14-H26 -110° | 0.072